# Proton affinities (calculated, gas phase, 298.15 K, machine-learned potential, ±2 kJ/mol)

## CS(=O)C1CC1N

ion formed	atom	proton affinity (kJ/mol)
CS(=O)C1CC1[NH3+]	N	943

## CS(=O)C1CC1c1ccc(C(F)(F)F)cc1

ion formed	atom	proton affinity (kJ/mol)
CS(=[OH+])C1CC1c1ccc(C(F)(F)F)cc1	O	889

## CSC1CC1C1CC1

ion formed	atom	proton affinity (kJ/mol)
C[SH+]C1CC1C1CC1	S	858

## CSC1CC1C=O

ion formed	atom	proton affinity (kJ/mol)
C[SH+]C1CC1C=O	S	846
CSC1CC1C=[OH+]	O	845

## C[Si](C)(C)C1CC1c1ccc(C#N)cc1

ion formed	atom	proton affinity (kJ/mol)
C[Si](C)(C)C1CC1c1ccc(C#[NH+])cc1	N	839

## Cc1ccc(C2CC2c2ccc(N)cc2)cc1

ion formed	atom	proton affinity (kJ/mol)
Cc1ccc(C2CC2c2ccc([NH3+])cc2)cc1	N	899